Isomers, computed (gas phase, 298.15 K, ±0.009 eV)

C7H7NO4:

isomer	enthalpy above the lowest of these (eV)
CC(=O)O[C@H]1C[C@H](C#N)OC1=O	0.000
CC(=O)O[C@H]1C[C@@H](C#N)OC1=O	0.017

C3H6N2O5S:

isomer	enthalpy above the lowest of these (eV)
CS(=O)(=O)C/C(=N\O)[N+](=O)[O-]	0.000
CS(=O)(=O)C/C(=N/O)[N+](=O)[O-]	0.091

C5H7NO:

isomer	enthalpy above the lowest of these (eV)
C#CC[C@H]1N[C@@H]1O	0.000
C#CC[C@H]1N[C@H]1O	0.066

C7H11NO2:

isomer	enthalpy above the lowest of these (eV)
C=C(C)[C@H]1C[N@]1CC(=O)O	0.000
C=C(C)[C@H]1C[N@@]1CC(=O)O	0.049

C6H7F3O2S2:

isomer	enthalpy above the lowest of these (eV)
CC(=O)[C@H]1SCS[C@@H]1OC(F)(F)F	0.000
CC(=O)[C@H]1SCS[C@H]1OC(F)(F)F	0.058

C11H12O4:

isomer	enthalpy above the lowest of these (eV)
O=C(/C=C(\O)CO)COc1ccccc1	0.000
O=C(/C=C(/O)CO)COc1ccccc1	0.267